# Computed reaction enthalpies from bond strengths (isolated molecules, 298.15 K, bond dissociation enthalpies in kJ/mol, from a machine-learned potential, ±2 kJ/mol)

OCCCC=C=CCF + OO (hydrogen peroxide) → OCCC=C=CCF + OCO: ΔH -238 kJ/mol
  broken: C-C in OCCCC=C=CCF 365, O-O in OO (hydrogen peroxide) 210
  formed: C-O in OCCC=C=CCF 400, C-O in OCO 413

SCC=C=CC1CO1 + Cl (hydrogen chloride) → SC(Cl)C=C=CC1CO1 + [H][H] (hydrogen): ΔH 70 kJ/mol
  broken: C-H in SCC=C=CC1CO1 350, Cl-H in Cl (hydrogen chloride) 431
  formed: C-Cl in SC(Cl)C=C=CC1CO1 276, H-H in [H][H] (hydrogen) 435

C#CC=C=C + BrBr (bromine) → C#CC=C=CBr + Br (hydrogen bromide): ΔH -33 kJ/mol
  broken: C-H in C#CC=C=C 357, Br-Br in BrBr (bromine) 192
  formed: C-Br in C#CC=C=CBr 217, H-Br in Br (hydrogen bromide) 365